Effects of one substituent, calculated (gas phase, 298.15 K, ±1.9 kJ/mol)

Bond dissociation enthalpy:

substituent: molecule | product | bond dissociation enthalpy (kJ/mol)
- nitro: NCC(O)C[N+](=O)[O-] | NCC([O])C[N+](=O)[O-] + [H] | 456
- H: CC(O)CN | CC([O])CN + [H] | 450
- vinyl: C=CCC(O)CN | C=CCC([O])CN + [H] | 449
- carbamoyl: NCC(O)CC(N)=O | NCC([O])CC(N)=O + [H] | 451
- phenyl: NCC(O)Cc1ccccc1 | NCC([O])Cc1ccccc1 + [H] | 449
- methylsulfonyl: CS(=O)(=O)CC(O)CN | CS(=O)(=O)CC([O])CN + [H] | 454
- aminomethyl: NCCC(O)CN | NCCC([O])CN + [H] | 454
- methoxy: COCC(O)CN | COCC([O])CN + [H] | 449

- H: c1ccncc1 (pyridine) | [c]1cccnc1 + [H] | 473
- methoxycarbonyl: COC(=O)c1cccnc1 (3-methoxycarbonylpyridine) | COC(=O)c1c[c]cnc1 + [H] | 475
- fluoro: Fc1cccnc1 (3-fluoropyridine) | Fc1c[c]cnc1 + [H] | 473
- acetamido: CC(=O)Nc1cccnc1 (3-acetamidopyridine) | CC(=O)Nc1c[c]cnc1 + [H] | 473
- mercapto: Sc1cccnc1 (3-mercaptopyridine) | Sc1c[c]cnc1 + [H] | 473
- methyl: Cc1cccnc1 (3-methylpyridine) | Cc1c[c]cnc1 + [H] | 472
- nitro: O=[N+]([O-])c1cccnc1 (3-nitropyridine) | O=[N+]([O-])c1c[c]cnc1 + [H] | 477
- bromo: Brc1cccnc1 (3-bromopyridine) | Brc1c[c]cnc1 + [H] | 473

Proton affinity:

substituent: molecule | product | proton affinity (kJ/mol)
- ethynyl: C#CCPOc1ccccc1 | C#CC[PH2+]Oc1ccccc1 | 891
- 2-oxopropyl: CC(=O)CCPOc1ccccc1 | CC(=O)CC[PH2+]Oc1ccccc1 | 965
- acetoxy: CC(=O)OCPOc1ccccc1 | CC(=O)OC[PH2+]Oc1ccccc1 | 929
- ethyl: CCCPOc1ccccc1 | CCC[PH2+]Oc1ccccc1 | 916
- methylsulfonyl: CS(=O)(=O)CPOc1ccccc1 | CS(=O)(=O)C[PH2+]Oc1ccccc1 | 875
- H: CPOc1ccccc1 | C[PH2+]Oc1ccccc1 | 906
- phenyl: c1ccc(CPOc2ccccc2)cc1 | c1ccc(C[PH2+]Oc2ccccc2)cc1 | 918